Conformers of CP(C)/C=C/[C@@H](C=O)[N+](=O)[O-] (calculated, gas phase, atoms numbered as in the SMILES, hydrogens last, from a machine-learned potential, ±0.004 eV):

conformer: shape | ΔE (eV)
1: C1-P2-C4-C5 -131°; C4-C5-C6-C7 113°; C5-C6-C7-O8 -100°; C5-C6-N9-O10 119° | 0.000
2: C1-P2-C4-C5 -120°; C4-C5-C6-C7 126°; C5-C6-C7-O8 -18°; C5-C6-N9-O10 165° | 0.005
3: C1-P2-C4-C5 129°; C4-C5-C6-C7 -116°; C5-C6-C7-O8 -85°; C5-C6-N9-O10 -78° | 0.011